**Calculated reaction enthalpies from bond strengths (gas phase, 298.15 K, bond dissociation enthalpies in kJ/mol, ±2 kJ/mol)**

C=CS(=O)(=O)CCN + chlorine, ClCl → NCCl + C=CS(=O)(=O)CCl: ΔH -83.1 kJ/mol
  broken: C-C in C=CS(=O)(=O)CCN 360.2, Cl-Cl in chlorine, ClCl 242.0
  formed: C-Cl in NCCl 342.8, C-Cl in C=CS(=O)(=O)CCl 342.5